Tautomers (calculated, isolated molecules, 298.15 K, ±2 kJ/mol)

tautomer A	tautomer B	ΔH (A to B) (kJ/mol)	ΔG (A to B) (kJ/mol)
CC(C)(C)C(CC1CCC1)N=O	CC(C)(C)C(CC1CCC1)=NO	-67.1	-63.8
CC(C)(C)C(CCCO)N=O	CC(C)(C)C(CCCO)=NO	-71.9	-64.4
CC(C)(C)C(CCO)N=O	CC(C)(C)C(CCO)=NO	-71.3	-69.1
CC(C)(C)C(COC(F)(F)F)N=O	CC(C)(C)C(COC(F)(F)F)=NO	-62.5	-60.3